Acidities, calculated (gas phase, 298.15 K, machine-learned potential, ±1.9 kJ/mol)

CSCNCF

ion formed  atom  deprotonation enthalpy (kJ/mol)
CSC[N-]CF   N     1534

C=CCC(C)CC(=O)OC

ion formed            atom  deprotonation enthalpy (kJ/mol)
C=CCC(C)[CH-]C(=O)OC  C     1544